# Conformers of S[C@@H]1CCC[C@@H](/N=C\[C@@H]2SCC[C@H]3CCCC[C@@H]32)N1 (computed, isolated molecules, atoms numbered as in the SMILES, hydrogens last, ±0.4 kJ/mol)

conformer	shape	relative energy (kJ/mol)
1	H20-S1-C2-C3 -179°; C5-C6-N7-C8 -177°; N7-C8-C9-S10 -99°	0.0
2	H20-S1-C2-C3 -179°; C5-C6-N7-C8 -91°; N7-C8-C9-S10 -104°	10.1
3	H20-S1-C2-C3 -83°; C5-C6-N7-C8 76°; N7-C8-C9-S10 -127°	19.3
4	H20-S1-C2-C3 67°; C5-C6-N7-C8 -90°; N7-C8-C9-S10 -105°	22.3
5	H20-S1-C2-C3 62°; C5-C6-N7-C8 -144°; N7-C8-C9-S10 -142°	26.9